## Bond lengths and angles of O=C(OCO)OCc1cccs1, computed (gas phase, atoms numbered as in the SMILES, hydrogens last)

bond: length (Å)
O1=C2: 1.210
C2-O3: 1.327
O3-C4: 1.442
C4-O5: 1.377
C2-O6: 1.325
O6-C7: 1.446
C7-C8: 1.488
C8:C9: 1.369
C9:C10: 1.419
C10:C11: 1.366
C11:S12: 1.709
S12:C8: 1.721

angle: value (degrees)
O1-C2-O3: 125.3
O1-C2-O6: 125.7
O3-C2-O6: 109.0
C2-O3-C4: 113.0
O3-C4-O5: 112.5
C2-O6-C7: 114.5
O6-C7-C8: 112.5
C7-C8-C9: 126.0
C7-C8-S12: 123.0
C9-C8-S12: 111.0
C8-C9-C10: 113.0
C9-C10-C11: 112.0
C10-C11-S12: 112.1
C11-S12-C8: 91.9